Enthalpies of isomers (calculated, isolated molecules, 298.15 K):

C11H7N5S (±0.3 kcal/mol)

{"isomer": "C(=N/c1nccnn1)/c1cccc2ncsc12", "delta_h_relative_to_the_lowest_isomer_listed_kcal_per_mol": 7.7}
{"isomer": "C(=N\\c1nccnn1)/c1cccc2ncsc12", "delta_h_relative_to_the_lowest_isomer_listed_kcal_per_mol": 0.0}

C9H7N3O2 (±0.6 kcal/mol)

{"isomer": "COC(=O)c1nnnc2ccccc12", "delta_h_relative_to_the_lowest_isomer_listed_kcal_per_mol": 37.3}
{"isomer": "COC(=O)c1cc2nccnc2cn1", "delta_h_relative_to_the_lowest_isomer_listed_kcal_per_mol": 2.8}
{"isomer": "O=C(c1ccncc1)c1nc(O)c[nH]1", "delta_h_relative_to_the_lowest_isomer_listed_kcal_per_mol": 0.0}

C6H8O3S (±0.2 kcal/mol)

{"isomer": "COC(=O)[C@@H]1C=C1[S@](C)=O", "delta_h_relative_to_the_lowest_isomer_listed_kcal_per_mol": 0.4}
{"isomer": "COC(=O)[C@@H]1C=C1[S@@](C)=O", "delta_h_relative_to_the_lowest_isomer_listed_kcal_per_mol": 0.0}

C12H17BO8 (±0.3 kcal/mol)

{"isomer": "C#C[C@@H]1[C@H](C(=O)OC)O[C@H](C(=O)O)[C@](C)(CO)[C@H]1B(O)O", "delta_h_relative_to_the_lowest_isomer_listed_kcal_per_mol": 5.1}
{"isomer": "C#C[C@@H]1[C@@H](B(O)O)[C@@](C)(CO)[C@@H](C(=O)O)O[C@H]1C(=O)OC", "delta_h_relative_to_the_lowest_isomer_listed_kcal_per_mol": 2.6}
{"isomer": "C#C[C@@H]1[C@H](C(=O)OC)O[C@@H](C(=O)O)[C@@](C)(CO)[C@H]1B(O)O", "delta_h_relative_to_the_lowest_isomer_listed_kcal_per_mol": 1.6}
{"isomer": "C#C[C@@H]1[C@H](C(=O)OC)O[C@H](C(=O)O)[C@@](C)(CO)[C@H]1B(O)O", "delta_h_relative_to_the_lowest_isomer_listed_kcal_per_mol": 0.0}

C8H10N2O2 (±0.2 kcal/mol)

{"isomer": "C#CC[C@@H]1C(=O)N[C@H]1NC(C)=O", "delta_h_relative_to_the_lowest_isomer_listed_kcal_per_mol": 0.6}
{"isomer": "C#CC[C@@H]1C(=O)N[C@@H]1NC(C)=O", "delta_h_relative_to_the_lowest_isomer_listed_kcal_per_mol": 0.0}

C8H9NO (±0.2 kcal/mol)

{"isomer": "C#CCC/C(O)=C\\CC#N", "delta_h_relative_to_the_lowest_isomer_listed_kcal_per_mol": 1.6}
{"isomer": "C#CCC/C(O)=C/CC#N", "delta_h_relative_to_the_lowest_isomer_listed_kcal_per_mol": 0.0}